Calculated positions (Å), relaxed molecules. Atoms in no particular order

Positions:
H1 2.49 0.83 -0.95
H2 1.85 -0.09 0.41
H3 0.91 -0.50 -3.20
H4 0.50 -0.15 4.79
H5 0.03 -1.85 -1.43
C6 -0.82 -1.40 0.56
H7 -1.16 1.70 -0.98
C8 -0.41 -1.00 -0.91
H9 2.27 -0.91 -1.10
H10 -0.68 -2.48 0.69
C11 0.03 -0.15 2.74
H12 -0.20 1.47 0.48
C13 0.47 0.54 3.95
C14 1.84 0.00 -0.68
C15 -0.34 -0.70 1.73
C16 -2.28 -1.15 0.09
H17 -0.21 1.36 4.19
H18 1.11 1.25 -3.00
H19 -0.51 0.57 -3.14
N20 -1.85 -0.87 -1.18
O21 -3.36 -1.21 0.60
H22 0.47 2.37 -0.88
C23 0.48 0.39 -2.73
H24 1.47 0.95 3.81
H25 -2.37 -0.73 -2.03
C26 -0.16 1.51 -0.61
C27 0.43 0.24 -1.21

Bonds of each atom but hydrogen, with their lengths:
C6: C8 1.58, H10 1.10, C15 1.45, C16 1.55
C8: H5 1.09, C6 1.58, N20 1.47, C27 1.53
C11: C13 1.46, C15 1.21
C13: H4 1.09, C11 1.46, H17 1.09, H24 1.09
C14: H1 1.09, H2 1.09, H9 1.09, C27 1.53
C15: C6 1.45, C11 1.21
C16: C6 1.55, N20 1.37, O21 1.20
N20: C8 1.47, C16 1.37, H25 1.01
O21: C16 1.20
C23: H3 1.09, H18 1.10, H19 1.09, C27 1.53
C26: H7 1.08, H12 1.09, H22 1.10, C27 1.52
C27: C8 1.53, C14 1.53, C23 1.53, C26 1.52

Double bond: C16=O21
Triple bond: C11#C15

SMILES: CC#C[C@H]1C(=O)N[C@H]1C(C)(C)C

Atoms in the order of the SMILES: C13, C11, C15, C6, C16, O21, N20, C8, C27, C23, C26, C14

---

Positions:
C1 0.24 -0.03 1.13
H2 -2.74 1.45 -2.13
H3 3.54 -1.66 -0.43
C4 -2.16 2.96 -0.72
H5 -1.39 -0.32 -1.06
C6 -2.15 1.68 -1.25
C7 1.47 -3.45 -0.40
H8 2.42 -3.75 -0.82
C9 -0.63 0.98 0.48
C10 0.26 -1.45 0.56
C11 -0.64 2.27 1.01
H12 -1.42 4.26 0.82
H13 -0.05 2.47 1.89
C14 -1.39 0.68 -0.66
C15 2.62 -1.26 -0.03
H16 0.68 -3.59 -1.14
O17 0.90 0.20 2.12
O18 -0.78 -2.09 0.58
H19 -2.76 3.74 -1.19
H20 1.23 -4.10 0.44
H21 2.63 -0.24 0.32
C22 1.53 -2.02 0.05
C23 -1.41 3.26 0.41

Bonds of each atom but hydrogen, with their lengths:
C1: C9 1.48, C10 1.53, O17 1.21
C4: C6 1.39, H19 1.09, C23 1.39
C6: H2 1.08, C4 1.39, C14 1.39
C7: H8 1.08, H16 1.09, H20 1.09, C22 1.50
C9: C1 1.48, C11 1.39, C14 1.40
C10: C1 1.53, O18 1.22, C22 1.48
C11: C9 1.39, H13 1.08, C23 1.39
C14: H5 1.08, C6 1.39, C9 1.40
C15: H3 1.08, H21 1.08, C22 1.33
O17: C1 1.21
O18: C10 1.22
C22: C7 1.50, C10 1.48, C15 1.33
C23: C4 1.39, C11 1.39, H12 1.08

Double bonds: C1=O17, C10=O18, C15=C22
Aromatic bonds: C4:C6, C4:C23, C6:C14, C9:C11, C9:C14, C11:C23

SMILES: C=C(C)C(=O)C(=O)c1ccccc1

Atoms in the order of the SMILES: C15, C22, C7, C10, O18, C1, O17, C9, C11, C23, C4, C6, C14

---

Positions:
C1 -0.44 0.43 1.94
H2 -1.21 -0.72 -1.61
C3 -0.80 -0.93 1.38
H4 -0.78 3.08 -0.66
H5 0.57 0.40 2.34
C6 -0.56 1.49 0.94
Si7 0.12 -1.19 -1.18
H8 1.37 1.06 -1.36
C9 1.43 0.06 -1.77
F10 1.34 0.16 -3.14
C11 -0.68 2.33 0.09
H12 -0.81 -1.66 2.19
O13 0.17 -1.36 0.44
H14 -1.11 0.65 2.78
F15 2.69 -0.42 -1.49
H16 0.47 -2.47 -1.81
H17 -1.79 -0.90 0.92

Bonds of each atom but hydrogen, with their lengths:
C1: C3 1.51, H5 1.09, C6 1.46, H14 1.10
C3: C1 1.51, H12 1.09, O13 1.42, H17 1.09
C6: C1 1.46, C11 1.20
Si7: H2 1.47, C9 1.90, O13 1.63, H16 1.47
C9: Si7 1.90, H8 1.08, F10 1.38, F15 1.38
F10: C9 1.38
C11: H4 1.07, C6 1.20
O13: C3 1.42, Si7 1.63
F15: C9 1.38

Triple bond: C6#C11

SMILES: C#CCCO[SiH2]C(F)F

Atoms in the order of the SMILES: C11, C6, C1, C3, O13, Si7, C9, F10, F15

---

Positions:
C1 2.27 0.39 -1.85
H2 0.44 -2.23 1.98
C3 -0.06 1.58 -1.58
C4 -0.81 0.21 0.31
C5 -0.69 -0.67 1.13
C6 1.20 0.93 -1.71
H7 3.21 -0.08 -1.96
H8 -0.56 -1.33 3.12
H9 -1.91 1.80 -0.63
H10 -1.30 -2.48 2.00
C11 -0.52 -1.73 2.11
C12 -0.98 1.24 -0.65
H13 -0.28 2.38 -2.27

Bonds of each atom but hydrogen, with their lengths:
C1: C6 1.21, H7 1.06
C3: C6 1.42, C12 1.35, H13 1.08
C4: C5 1.21, C12 1.42
C5: C4 1.21, C11 1.45
C6: C1 1.21, C3 1.42
C11: H2 1.09, C5 1.45, H8 1.09, H10 1.09
C12: C3 1.35, C4 1.42, H9 1.09

Double bond: C3=C12
Triple bonds: C1#C6, C4#C5

C3=C12 Z: C6 and C4 on the same side

SMILES: C#C/C=C\C#CC

Atoms in the order of the SMILES: C1, C6, C3, C12, C4, C5, C11

---

Positions:
C1 1.26 -0.18 -2.19
C2 0.67 0.81 -1.13
C3 -1.10 -0.23 2.75
H4 -0.64 0.38 3.52
H5 2.36 1.15 0.23
H6 -0.41 0.77 -1.01
H7 -3.90 -2.06 2.20
H8 0.45 2.32 -2.71
H9 -2.73 -2.44 0.05
H10 3.14 0.94 -2.22
C11 -2.28 -1.81 0.81
C12 -2.34 -0.81 2.99
H13 1.65 2.81 -1.50
H14 0.51 -0.46 -2.92
C15 0.87 0.23 1.33
H16 2.31 1.04 -3.78
H17 -0.53 -1.42 -0.36
C18 -1.04 -1.22 0.57
H19 -2.84 -0.66 3.94
C20 1.21 1.96 -2.02
H21 1.48 0.31 2.22
H22 1.74 -1.08 -1.80
C23 -0.44 -0.41 1.53
C24 1.36 0.73 0.19
C25 -2.94 -1.60 2.01
C26 2.17 0.96 -2.70

Bonds of each atom but hydrogen, with their lengths:
C1: C2 1.57, H14 1.08, H22 1.09, C26 1.55
C2: C1 1.57, H6 1.09, C20 1.55, C24 1.49
C3: H4 1.08, C12 1.39, C23 1.40
C11: H9 1.08, C18 1.39, C25 1.39
C12: C3 1.39, H19 1.08, C25 1.39
C15: H21 1.08, C23 1.47, C24 1.34
C18: C11 1.39, H17 1.08, C23 1.39
C20: C2 1.55, H8 1.09, H13 1.09, C26 1.54
C23: C3 1.40, C15 1.47, C18 1.39
C24: C2 1.49, H5 1.09, C15 1.34
C25: H7 1.08, C11 1.39, C12 1.39
C26: C1 1.55, H10 1.08, H16 1.09, C20 1.54

Double bond: C15=C24
Aromatic bonds: C3:C12, C3:C23, C11:C18, C11:C25, C12:C25, C18:C23

C15=C24 Z: C23 and C2 on the same side

SMILES: C(=C/C1CCC1)/c1ccccc1

Atoms in the order of the SMILES: C15, C24, C2, C20, C26, C1, C23, C3, C12, C25, C11, C18

---

Positions:
C1 1.23 -0.27 -1.08
N2 -1.56 -0.19 1.50
H3 -1.77 -1.18 1.45
H4 1.02 -0.37 1.12
C5 0.58 0.08 0.24
C6 1.12 -1.70 -1.36
C7 -0.01 1.45 0.42
H8 2.28 0.01 -1.08
N9 1.02 -2.84 -1.57
H10 -1.43 0.14 -0.65
C11 -0.91 0.25 0.30
H12 0.06 1.90 1.40
H13 0.04 2.14 -0.42
H14 0.75 0.27 -1.89
H15 -2.43 0.31 1.64

Bonds of each atom but hydrogen, with their lengths:
C1: C5 1.51, C6 1.46, H8 1.09, H14 1.09
N2: H3 1.01, C11 1.43, H15 1.01
C5: C1 1.51, H4 1.08, C7 1.50, C11 1.50
C6: C1 1.46, N9 1.16
C7: C5 1.50, C11 1.50, H12 1.08, H13 1.09
N9: C6 1.16
C11: N2 1.43, C5 1.50, C7 1.50, H10 1.09

Triple bond: C6#N9

SMILES: N#CC[C@H]1C[C@@H]1N

Atoms in the order of the SMILES: N9, C6, C1, C5, C7, C11, N2

---

Positions:
H1 0.29 2.01 -0.47
H2 -2.89 -3.54 -2.28
C3 2.04 2.81 2.12
H4 1.96 1.53 -0.17
C5 0.49 0.12 0.47
C6 -2.18 -1.49 -1.35
H7 -1.88 -0.50 -1.68
H8 0.24 -2.30 -1.69
H9 0.59 -2.40 0.07
H10 -0.01 2.46 2.02
H11 1.17 -0.41 1.14
O12 0.46 -0.53 -0.79
C13 0.96 1.54 0.26
C14 0.95 2.32 1.54
H15 3.02 2.69 1.67
C16 0.05 -1.86 -0.71
H17 -0.51 0.10 0.92
H18 -3.16 -1.43 -0.88
O19 -1.31 -1.99 -0.37
H20 1.99 3.36 3.05
S21 -2.29 -2.50 -2.85

Bonds of each atom but hydrogen, with their lengths:
C3: C14 1.33, H15 1.09, H20 1.08
C5: H11 1.09, O12 1.42, C13 1.51, H17 1.10
C6: H7 1.09, H18 1.09, O19 1.40, S21 1.81
O12: C5 1.42, C16 1.39
C13: H1 1.10, H4 1.09, C5 1.51, C14 1.50
C14: C3 1.33, H10 1.08, C13 1.50
C16: H8 1.09, H9 1.09, O12 1.39, O19 1.41
O19: C6 1.40, C16 1.41
S21: H2 1.33, C6 1.81

Double bond: C3=C14

SMILES: C=CCCOCOCS

Atoms in the order of the SMILES: C3, C14, C13, C5, O12, C16, O19, C6, S21

---

Positions:
C1 1.57 -3.07 -0.35
H2 0.77 -0.68 0.86
O3 -1.06 -1.33 -0.89
H4 0.37 -0.08 -2.56
C5 3.59 -1.12 -0.31
C6 0.92 -0.31 -0.16
C7 -2.02 3.16 0.44
H8 -3.22 1.00 2.76
H9 3.95 -0.14 -0.60
H10 4.32 -1.86 -0.62
C11 -1.29 2.27 -0.34
H12 2.24 -3.84 -0.72
H13 -2.05 4.21 0.18
H14 1.66 -3.01 0.74
C15 -2.68 1.36 1.89
H16 -1.91 -1.19 -1.33
H17 -3.28 3.40 2.17
H18 3.50 -1.16 0.78
C19 -1.95 0.47 1.11
H20 -0.76 2.62 -1.21
C21 -0.43 -0.06 -0.82
P22 1.98 -1.47 -1.13
C23 -2.72 2.71 1.56
O24 -0.27 0.48 -2.10
H25 1.44 0.65 -0.10
H26 -1.93 -0.58 1.36
H27 0.55 -3.34 -0.60
C28 -1.26 0.92 -0.01

Bonds of each atom but hydrogen, with their lengths:
C1: H12 1.09, H14 1.10, P22 1.83, H27 1.08
O3: H16 0.97, C21 1.42
C5: H9 1.08, H10 1.08, H18 1.09, P22 1.84
C6: H2 1.10, C21 1.52, P22 1.85, H25 1.09
C7: C11 1.39, H13 1.08, C23 1.40
C11: C7 1.39, H20 1.08, C28 1.39
C15: H8 1.09, C19 1.39, C23 1.39
C19: C15 1.39, H26 1.08, C28 1.39
C21: O3 1.42, C6 1.52, O24 1.40, C28 1.52
P22: C1 1.83, C5 1.84, C6 1.85
C23: C7 1.40, C15 1.39, H17 1.08
O24: H4 0.97, C21 1.40
C28: C11 1.39, C19 1.39, C21 1.52

Aromatic bonds: C7:C11, C7:C23, C11:C28, C15:C19, C15:C23, C19:C28

SMILES: CP(C)CC(O)(O)c1ccccc1

Atoms in the order of the SMILES: C5, P22, C1, C6, C21, O24, O3, C28, C19, C15, C23, C7, C11